**Computed geometry and vibrations (gas phase, Å, at the energy minimum)**

CC(=O)O[C@H]1C[C@H]1C(C)C, C8H14O2:

24
CC(=O)O[C@H]1C[C@H]1C(C)C
C -1.22 -3.03 0.98
C -0.49 -1.81 1.44
O -0.76 -1.15 2.41
O 0.53 -1.51 0.60
C 1.26 -0.34 0.93
C 2.21 0.11 -0.12
C 0.96 0.91 0.18
C -0.15 0.97 -0.84
C -1.48 1.31 -0.17
C 0.18 1.99 -1.93
H -1.74 -2.81 0.05
H -0.51 -3.84 0.78
H -1.93 -3.33 1.73
H 1.53 -0.29 1.97
H 3.17 0.49 0.19
H 2.20 -0.45 -1.04
H 1.10 1.83 0.75
H -0.23 -0.02 -1.30
H -1.43 2.30 0.27
H -2.29 1.31 -0.90
H -1.72 0.60 0.62
H -0.60 2.02 -2.69
H 1.13 1.75 -2.42
H 0.28 2.99 -1.50

Vibrational wavenumbers, cm⁻¹: 44, 56, 76, 83, 144, 189, 226, 243, 260, 332, 337, 402, 417, 478, 581, 615, 670, 763, 824, 839, 905, 933, 941, 970, 998, 1005, 1046, 1064, 1072, 1081, 1129, 1158, 1175, 1197, 1217, 1244, 1282, 1316, 1356, 1393, 1405, 1414, 1423, 1435, 1481, 1488, 1494, 1498, 1499, 1510, 1520, 1802, 3028, 3030, 3038, 3065, 3098, 3104, 3112, 3122, 3140, 3141, 3143, 3182, 3205, 3238
Zero-point energy: 131.1 kcal/mol
Entropy at 298.15 K (vibrations below 60 cm^-1 counted as 60): 443.8 J/(mol K)
Rotational constants (GHz): 2.069, 0.881, 0.751

C1CC[C@]23CNCS[C@H]2OC[C@H]3C1, C10H17NOS:

30
C1CC[C@]23CNCS[C@H]2OC[C@H]3C1
C 1.48 1.08 -1.95
C 0.00 1.46 -1.84
C -0.50 1.50 -0.39
C -0.16 0.20 0.33
C -0.95 -1.00 -0.25
N -2.35 -1.08 0.13
C -2.53 -1.25 1.54
S -1.91 0.13 2.56
C -0.27 0.22 1.85
O 0.55 -0.87 2.28
C 1.58 -1.09 1.30
C 1.35 -0.02 0.24
C 1.83 -0.21 -1.18
H 2.09 1.89 -1.55
H 1.75 0.98 -3.00
H -0.60 0.76 -2.42
H -0.15 2.44 -2.30
H -0.03 2.33 0.14
H -1.58 1.69 -0.37
H -0.49 -1.93 0.08
H -0.89 -0.99 -1.33
H -2.85 -0.25 -0.18
H -2.02 -2.16 1.85
H -3.59 -1.34 1.79
H 0.14 1.17 2.23
H 1.47 -2.11 0.90
H 2.55 -1.01 1.78
H 1.81 0.90 0.62
H 1.36 -1.07 -1.65
H 2.91 -0.38 -1.22

Vibrational wavenumbers, cm⁻¹: 110, 126, 152, 182, 224, 284, 291, 323, 362, 364, 404, 431, 451, 474, 501, 560, 609, 646, 685, 734, 810, 816, 847, 864, 874, 904, 914, 944, 956, 959, 1007, 1012, 1037, 1056, 1083, 1099, 1116, 1136, 1159, 1175, 1183, 1198, 1221, 1229, 1259, 1287, 1293, 1300, 1313, 1340, 1341, 1355, 1366, 1372, 1380, 1386, 1393, 1396, 1425, 1473, 1484, 1490, 1496, 1504, 1508, 1515, 1541, 2981, 2993, 3018, 3022, 3033, 3036, 3038, 3062, 3067, 3069, 3076, 3080, 3084, 3088, 3116, 3132, 3521
Zero-point energy: 167.5 kcal/mol
Entropy at 298.15 K (vibrations below 60 cm^-1 counted as 60): 423.4 J/(mol K)
Rotational constants (GHz): 1.237, 0.610, 0.520